Tautomeric equilibria, calculated (gas phase, 298.15 K, ±1.2 to 3 kJ/mol)

| tautomer A | tautomer B | ΔH (A to B) (kJ/mol) | ΔG (A to B) (kJ/mol) |
| --- | --- | --- | --- |
| CC=C1N=c2ccc(C(=O)O)cc2=N1 | C=Cc1nc2ccc(C(=O)O)cc2[nH]1 | -97.6 | -97.1 |
| C=Cc1nc2cc(C(=O)O)ccc2[nH]1 | C=Cc1nc2ccc(C(=O)O)cc2[nH]1 | -0.2 | -0.3 |
| C=CC1=NC2=CC(C(=O)O)C=CC2=N1 | C=Cc1nc2ccc(C(=O)O)cc2[nH]1 | -149.9 | -149.7 |
| C=CC1=Nc2cc(=C(O)O)ccc2=N1 | C=Cc1nc2ccc(C(=O)O)cc2[nH]1 | -169.0 | -169.6 |
| CN(C)CC=S | CN(C)C=CS | -25.2 | -26.2 |
| OCCOC(O)=NCC(F)(F)F | O=C(NCC(F)(F)F)OCCO | -74.5 | -75.8 |
| CC(C)=C(O)CCC(O)C=N | CC(C)C(=O)CCC(=O)CN | -76.1 | -81.0 |
| CC(C)C(O)=CCC(=O)CN | CC(C)C(=O)CCC(=O)CN | -40.6 | -44.7 |
| CC(C)C(O)=CCC(O)=CN | CC(C)C(=O)CCC(=O)CN | -76.2 | -80.4 |
| CC(C)=C(O)CCC(=O)CN | CC(C)C(=O)CCC(=O)CN | -49.4 | -50.8 |
| O=[N+]([O-])c1cccc(CC=CO)c1 | O=CCCc1cccc([N+](=O)[O-])c1 | -38.0 | -36.8 |
| C=CCC(N)CN=C(C)O | C=CCC(N)CNC(C)=O | -55.2 | -62.5 |
| C=CCC(N)CNC(=C)O | C=CCC(N)CNC(C)=O | -100.5 | -107.5 |
| C=CC=C(O)N=CC=C(C)O | C=CCC(=O)N=CCC(C)=O | -14.8 | -23.7 |
| C=CCC(=O)N=CC=C(C)O | C=CCC(=O)N=CCC(C)=O | 24.1 | 17.6 |
| C=CCC(=O)NC=CC(=C)O | C=CCC(=O)N=CCC(C)=O | -5.7 | -12.2 |
| C=CC=C(O)NC=CC(=C)O | C=CCC(=O)N=CCC(C)=O | -74.3 | -81.3 |
| COC(=O)C(O)=C(O)OCC(C)=O | COC(=O)C(O)C(=O)OCC(C)=O | -61.1 | -63.9 |
| COC(O)=C(O)C(=O)OCC(C)=O | COC(=O)C(O)C(=O)OCC(C)=O | -62.0 | -64.2 |
| COC(O)C(=O)C(=O)OCC(C)=O | COC(=O)C(O)C(=O)OCC(C)=O | -85.4 | -83.1 |
| C=C(O)COC(=O)C(O)=C(O)OC | COC(=O)C(O)C(=O)OCC(C)=O | -112.1 | -115.4 |